## Computed effects of one substituent (gas phase, 298.15 K, machine-learned potential, ±2 kJ/mol)

### Bond dissociation enthalpy

substituent: molecule; product; bond dissociation enthalpy (kJ/mol)
nitro: CP(C)c1ccc([N+](=O)[O-])cc1; CP(C)c1[c]cc([N+](=O)[O-])cc1 + [H]; 469
cyano: CP(C)c1ccc(C#N)cc1; CP(C)c1[c]cc(C#N)cc1 + [H]; 468
2-oxopropyl: CC(=O)Cc1ccc(P(C)C)cc1; CC(=O)Cc1c[c]c(P(C)C)cc1 + [H]; 466
acetyl: CC(=O)c1ccc(P(C)C)cc1; CC(=O)c1c[c]c(P(C)C)cc1 + [H]; 466
cyclopropyl: CP(C)c1ccc(C2CC2)cc1; CP(C)c1[c]cc(C2CC2)cc1 + [H]; 465
H: dimethylphosphinobenzene, CP(C)c1ccccc1; CP(C)c1[c]cccc1 + [H]; 466

### Deprotonation enthalpy

substituent: molecule; product; deprotonation enthalpy (kJ/mol)
methylsulfonyl: COC(=O)CC(C(=O)O)S(C)(=O)=O; COC(=O)CC(C(=O)[O-])S(C)(=O)=O; 1362
difluoromethyl: COC(=O)CC(C(=O)O)C(F)F; COC(=O)CC(C(=O)[O-])C(F)F; 1385
methyl: COC(=O)CC(C)C(=O)O; COC(=O)CC(C)C(=O)[O-]; 1427
H: COC(=O)CCC(=O)O; COC(=O)CCC(=O)[O-]; 1431
cyclopropyl: COC(=O)CC(C(=O)O)C1CC1; COC(=O)CC(C(=O)[O-])C1CC1; 1423
acetyl: COC(=O)CC(C(C)=O)C(=O)O; COC(=O)CC(C(C)=O)C(=O)[O-]; 1389
acetoxy: COC(=O)CC(OC(C)=O)C(=O)O; COC(=O)CC(OC(C)=O)C(=O)[O-]; 1393
tert-butyl: COC(=O)CC(C(=O)O)C(C)(C)C; COC(=O)CC(C(=O)[O-])C(C)(C)C; 1426

### Oxidation of the C(=O)-H group with hydrogen peroxide with OO

substituent: molecule; product; reaction enthalpy (kJ/mol)
propargyl: C#CCC(=O)CC=O; C#CCC(=O)CC(=O)O + O; -370
phenoxy: O=CCC(=O)Oc1ccccc1; O=C(O)CC(=O)Oc1ccccc1 + O; -369
chloro: O=CCC(=O)Cl; O=C(O)CC(=O)Cl + O; -367
H: O=CCC=O; O=CCC(=O)O + O; -372
methylthio: CSC(=O)CC=O; CSC(=O)CC(=O)O + O; -365
nitro: O=CCC(=O)[N+](=O)[O-]; O=C(O)CC(=O)[N+](=O)[O-] + O; -369
4-chlorophenyl: O=CCC(=O)c1ccc(Cl)cc1; O=C(O)CC(=O)c1ccc(Cl)cc1 + O; -369
acetyl: CC(=O)C(=O)CC=O; CC(=O)C(=O)CC(=O)O + O; -370
fluoromethyl: O=CCC(=O)CF; O=C(O)CC(=O)CF + O; -370
dimethylamino: CN(C)C(=O)CC=O; CN(C)C(=O)CC(=O)O + O; -377
4-methoxyphenyl: COc1ccc(C(=O)CC=O)cc1; COc1ccc(C(=O)CC(=O)O)cc1 + O; -371
4-cyanophenyl: N#Cc1ccc(C(=O)CC=O)cc1; N#Cc1ccc(C(=O)CC(=O)O)cc1 + O; -368